Conformers, computed (isolated molecules, atoms numbered as in the SMILES, hydrogens last, machine-learned potential, ±0.1 kcal/mol):

C#C[C@@H]1CO[C@H](C(C)(C)C)C1

conformer,shape,relative energy (kcal/mol)
1,O5-C6-C7-C8 -58°,0.00
2,O5-C6-C7-C8 178°,0.66

O=C(Nc1nnsn1)c1ncon1

conformer,shape,relative energy (kcal/mol)
1,O1-C2-N3-C4 0°; C2-N3-C4-N5 179°; O1-C2-C9-N10 180°,0.00
2,O1-C2-N3-C4 0°; C2-N3-C4-N5 -180°; O1-C2-C9-N10 0°,0.51
3,O1-C2-N3-C4 0°; C2-N3-C4-N5 -1°; O1-C2-C9-N10 -179°,1.80
4,O1-C2-N3-C4 0°; C2-N3-C4-N5 1°; O1-C2-C9-N10 -1°,2.27
5,O1-C2-N3-C4 165°; C2-N3-C4-N5 169°; O1-C2-C9-N10 123°,3.41